Isomers, computed (gas phase, 298.15 K, ±0.011 eV)

C12H16N2O2S

isomer	relative enthalpy (eV)
CSc1ccc2c(c1)CCN[C@H](O)[C@H]2/C=N\O	0.000
CSc1ccc2c(c1)CCN[C@H](O)[C@@H]2/C=N/O	0.007
CSc1ccc2c(c1)CCN[C@H](O)[C@@H]2/C=N\O	0.075
CSc1ccc2c(c1)CCN[C@H](O)[C@H]2/C=N/O	0.083

C5H7BN2O4S

isomer	relative enthalpy (eV)
O/N=C/[C@H](O)OB(O)c1cncs1	0.000
O/N=C\[C@H](O)OB(O)c1cncs1	0.094